Conformers (calculated, gas phase, atoms numbered as in the SMILES, hydrogens last, ±0.1 kcal/mol)

**C(=N/[C@@H](Cc1nnc[nH]1)c1nnsn1)/c1ncc[nH]1**

conformer: shape, ΔE (kcal/mol)
1: C1-N2-C3-C4 143°; N2-C3-C4-C5 63°; C3-C4-C5-N6 129°; N2-C3-C10-N11 109°; N2-C1-C15-N16 -160°; hydrogen bond N9-H···N2 2.27 Å; hydrogen bond N19-H···N11 1.98 Å, 0.00
2: C1-N2-C3-C4 87°; N2-C3-C4-C5 -159°; C3-C4-C5-N6 78°; N2-C3-C10-N11 59°; N2-C1-C15-N16 167°; hydrogen bond N19-H···N6 2.01 Å, 0.25
3: C1-N2-C3-C4 145°; N2-C3-C4-C5 -62°; C3-C4-C5-N6 -115°; N2-C3-C10-N11 96°; N2-C1-C15-N16 -156°; hydrogen bond N19-H···N11 1.97 Å, 0.40
4: C1-N2-C3-C4 148°; N2-C3-C4-C5 -62°; C3-C4-C5-N6 -113°; N2-C3-C10-N11 -75°; N2-C1-C15-N16 -159°; hydrogen bond N19-H···N14 2.01 Å, 1.85
5: C1-N2-C3-C4 141°; N2-C3-C4-C5 177°; C3-C4-C5-N6 63°; N2-C3-C10-N11 -86°; N2-C1-C15-N16 -155°; hydrogen bond N19-H···N14 2.05 Å, 2.35

**C(=N/[C@@H](NC1CCCC1)c1ccccc1)/[C@@H]1CCCCO1**

1: C1-N2-C3-N4 169°; N2-C3-N4-C5 -86°; C3-N4-C5-C6 79°; N2-C3-C10-C11 -48°; N2-C1-C16-C17 98°; C1 on C16 equatorial, 0.00
2: C1-N2-C3-N4 159°; N2-C3-N4-C5 -66°; C3-N4-C5-C6 -53°; N2-C3-C10-C11 167°; N2-C1-C16-C17 -90°; C1 on C16 equatorial, 0.55
3: C1-N2-C3-N4 156°; N2-C3-N4-C5 -167°; C3-N4-C5-C6 -84°; N2-C3-C10-C11 124°; N2-C1-C16-C17 -85°; C1 on C16 equatorial, 1.71
4: C1-N2-C3-N4 142°; N2-C3-N4-C5 -163°; C3-N4-C5-C6 70°; N2-C3-C10-C11 -65°; N2-C1-C16-C17 104°; C1 on C16 equatorial, 2.77
5: C1-N2-C3-N4 128°; N2-C3-N4-C5 -64°; C3-N4-C5-C6 173°; N2-C3-C10-C11 -161°; N2-C1-C16-C17 -179°, 3.31